# Tautomeric equilibria, calculated (gas phase, 298.15 K, machine-learned potential, ±0.5 kcal/mol)

tautomer A: tautomer B, ΔH (A to B) (kcal/mol), ΔG (A to B) (kcal/mol)
CC(O)=CC1=C(C2CO2)CCC1: CC(=O)CC1=CCCC1C1CO1, -6.1, -6.4
C=C(O)C=C1CCCC1C1CO1: CC(=O)CC1=CCCC1C1CO1, -12.4, -13.0
CC(=O)C=C1CCCC1C1CO1: CC(=O)CC1=CCCC1C1CO1, -0.1, -0.2
C=C(O)CC1=C(C2CO2)CCC1: CC(=O)CC1=CCCC1C1CO1, -9.7, -10.7
CCC(Cl)=[N+]([O-])O: CCC(Cl)[N+](=O)[O-], -12.6, -12.4
C=C(O)CC1CCC1P(C)C: CC(=O)CC1CCC1P(C)C, -12.4, -14.1
CC(O)=CC1CCC1P(C)C: CC(=O)CC1CCC1P(C)C, -9.2, -9.9
CS(=O)(=O)Oc1ncccc1C(=N)O: CS(=O)(=O)Oc1ncccc1C(N)=O, -13.9, -14.1
NN1CCC(C(=O)O)C=C1O: NN1CCC(C(=O)O)CC1=O, -19.7, -20.7
NN1CCC(=C(O)O)C=C1O: NN1CCC(C(=O)O)CC1=O, -40.9, -41.4
NN1CCC(=C(O)O)CC1=O: NN1CCC(C(=O)O)CC1=O, -24.7, -23.7
C=CCC1CCC(=C(N)O)CC1: C=CCC1CCC(C(N)=O)CC1, -24.5, -24.9
C=CCC1CCC(C(=N)O)CC1: C=CCC1CCC(C(N)=O)CC1, -15.0, -15.8
CN(C)c1cnc[nH]1: CN(C)c1c[nH]cn1, -3.1, -3.0
C=CC=C(O)C=C(O)OC: CC=CC(=O)CC(=O)OC, -27.9, -28.8
C=CCC(O)=CC(=O)OC: CC=CC(=O)CC(=O)OC, -1.7, -2.5
C=CC=C(O)CC(=O)OC: CC=CC(=O)CC(=O)OC, -7.1, -7.8
CC=CC(O)=CC(=O)OC: CC=CC(=O)CC(=O)OC, 3.8, 2.8